Calculated conformers (gas phase, atoms numbered as in the SMILES, hydrogens last, ±0.004 eV):

**CN([C@H]1CCCC[C@@H]1Cl)[C@]1([Si](C)(C)C)N[C@]1(O)[Si](C)(C)C**

{"conformer": "1", "shape": "C1-N2-C3-C4 -51°; C1-N2-C10-Si11 -37°; N2-C10-Si11-C12 -144°; N15-C16-O17-H45 -91°; N15-C16-Si18-C19 -3°; N2 on C3 equatorial; Cl9 on C8 equatorial", "energy_above_the_lowest_ev": 0.000}
{"conformer": "2", "shape": "C1-N2-C3-C4 -74°; C1-N2-C10-Si11 -107°; N2-C10-Si11-C12 -179°; N15-C16-O17-H45 -87°; N15-C16-Si18-C19 87°; N2 on C3 equatorial; Cl9 on C8 equatorial", "energy_above_the_lowest_ev": 0.052}
{"conformer": "3", "shape": "C1-N2-C3-C4 55°; C1-N2-C10-Si11 66°; N2-C10-Si11-C12 -95°; N15-C16-O17-H45 145°; N15-C16-Si18-C19 65°; N2 on C3 equatorial; Cl9 on C8 equatorial", "energy_above_the_lowest_ev": 0.080}
{"conformer": "4", "shape": "C1-N2-C3-C4 -78°; C1-N2-C10-Si11 -103°; N2-C10-Si11-C12 -62°; N15-C16-O17-H45 150°; N15-C16-Si18-C19 -38°; N2 on C3 equatorial; Cl9 on C8 equatorial", "energy_above_the_lowest_ev": 0.115}
{"conformer": "5", "shape": "C1-N2-C3-C4 165°; C1-N2-C10-Si11 86°; N2-C10-Si11-C12 -151°; N15-C16-O17-H45 176°; N15-C16-Si18-C19 177°; N2 on C3 equatorial; Cl9 on C8 equatorial", "energy_above_the_lowest_ev": 0.124}

**CN(C1CCCCCC1)[C@H]1C[C@H]2C[C@H](C#N)CCCC[C@@H]2C[C@@H]1F**

{"conformer": "1", "shape": "C1-N2-C3-C4 -151°; C1-N2-C10-C11 -36°; N2 on C10 equatorial; C13 on C12 equatorial; C20 on C21 equatorial; F24 on C23 equatorial", "energy_above_the_lowest_ev": 0.000}
{"conformer": "2", "shape": "C1-N2-C3-C4 61°; C1-N2-C10-C11 61°; N2 on C10 equatorial; C13 on C12 equatorial; C20 on C21 equatorial; F24 on C23 equatorial", "energy_above_the_lowest_ev": 0.037}
{"conformer": "3", "shape": "C1-N2-C3-C4 -26°; C1-N2-C10-C11 -45°; N2 on C10 equatorial; C13 on C12 equatorial; C20 on C21 equatorial; F24 on C23 equatorial", "energy_above_the_lowest_ev": 0.069}
{"conformer": "4", "shape": "C1-N2-C3-C4 43°; C1-N2-C10-C11 -74°; N2 on C10 equatorial; C13 on C12 equatorial; C20 on C21 equatorial; F24 on C23 equatorial", "energy_above_the_lowest_ev": 0.080}

**CN(C1CCCCCC1)[C@H]1CC[C@@H](C(C)(C)C)CCN1**

{"conformer": "1", "shape": "C1-N2-C3-C4 88°; C1-N2-C10-C11 -58°; C12-C13-C14-C15 175°", "energy_above_the_lowest_ev": 0.000}
{"conformer": "2", "shape": "C1-N2-C3-C4 -75°; C1-N2-C10-C11 82°; C12-C13-C14-C15 174°", "energy_above_the_lowest_ev": 0.008}
{"conformer": "3", "shape": "C1-N2-C3-C4 -164°; C1-N2-C10-C11 -65°; C12-C13-C14-C15 54°", "energy_above_the_lowest_ev": 0.040}
{"conformer": "4", "shape": "C1-N2-C3-C4 180°; C1-N2-C10-C11 -59°; C12-C13-C14-C15 -69°", "energy_above_the_lowest_ev": 0.068}
{"conformer": "5", "shape": "C1-N2-C3-C4 -85°; C1-N2-C10-C11 162°; C12-C13-C14-C15 -50°", "energy_above_the_lowest_ev": 0.076}

**CN(C1CCCCCC1)[C@H]1CC[C@H]2NCSC[C@H]2C1**

{"conformer": "1", "shape": "C1-N2-C3-C4 152°; C1-N2-C10-C11 -86°; N2 on C10 equatorial; N14 on C13 axial; C17 on C18 equatorial; C12 on C13 equatorial; C19 on C18 axial", "energy_above_the_lowest_ev": 0.000}
{"conformer": "2", "shape": "C1-N2-C3-C4 -65°; C1-N2-C10-C11 178°; N2 on C10 equatorial; N14 on C13 axial; C17 on C18 equatorial; C12 on C13 equatorial; C19 on C18 axial", "energy_above_the_lowest_ev": 0.004}
{"conformer": "3", "shape": "C1-N2-C3-C4 -70°; C1-N2-C10-C11 -86°; N2 on C10 equatorial; N14 on C13 axial; C17 on C18 equatorial; C12 on C13 equatorial; C19 on C18 axial", "energy_above_the_lowest_ev": 0.026}
{"conformer": "4", "shape": "C1-N2-C3-C4 -40°; C1-N2-C10-C11 79°; N2 on C10 equatorial; N14 on C13 axial; C17 on C18 equatorial; C12 on C13 equatorial; C19 on C18 axial", "energy_above_the_lowest_ev": 0.032}
{"conformer": "5", "shape": "C1-N2-C3-C4 -74°; C1-N2-C10-C11 -81°; N2 on C10 equatorial; N14 on C13 axial; C17 on C18 equatorial; C12 on C13 equatorial; C19 on C18 axial", "energy_above_the_lowest_ev": 0.075}

**CN(C1CCCCCC1)[C@H]1CC[C@@H]2NCSC[C@H]2C1**

{"conformer": "1", "shape": "C1-N2-C3-C4 -64°; C1-N2-C10-C11 175°; N2 on C10 equatorial; N14 on C13 equatorial; C17 on C18 equatorial; C12 on C13 equatorial; C19 on C18 equatorial", "energy_above_the_lowest_ev": 0.000}
{"conformer": "2", "shape": "C1-N2-C3-C4 -69°; C1-N2-C10-C11 -86°; N2 on C10 equatorial; N14 on C13 equatorial; C17 on C18 equatorial; C12 on C13 equatorial; C19 on C18 equatorial", "energy_above_the_lowest_ev": 0.025}
{"conformer": "3", "shape": "C1-N2-C3-C4 -41°; C1-N2-C10-C11 81°; N2 on C10 equatorial; N14 on C13 equatorial; C17 on C18 equatorial; C12 on C13 equatorial; C19 on C18 equatorial", "energy_above_the_lowest_ev": 0.038}
{"conformer": "4", "shape": "C1-N2-C3-C4 67°; C1-N2-C10-C11 62°; N2 on C10 equatorial; N14 on C13 equatorial; C17 on C18 equatorial; C12 on C13 equatorial; C19 on C18 equatorial", "energy_above_the_lowest_ev": 0.113}
{"conformer": "5", "shape": "C1-N2-C3-C4 -62°; C1-N2-C10-C11 -65°; N2 on C10 equatorial; N14 on C13 equatorial; C17 on C18 equatorial; C12 on C13 equatorial; C19 on C18 equatorial", "energy_above_the_lowest_ev": 0.118}

**CN([C@H]1CCCCCS1)[C@H]1N[C@@H]2C[C@H]2C[C@H]1C(=O)O**

{"conformer": "1", "shape": "C1-N2-C3-C4 154°; C1-N2-C10-N11 179°; C15-C16-C17-O18 -26°; C16-C17-O19-H43 -2°; hydrogen bond O19-H···N2 1.76 Å", "energy_above_the_lowest_ev": 0.000}
{"conformer": "2", "shape": "C1-N2-C3-C4 154°; C1-N2-C10-N11 -167°; C15-C16-C17-O18 90°; C16-C17-O19-H43 177°", "energy_above_the_lowest_ev": 0.084}
{"conformer": "3", "shape": "C1-N2-C3-C4 154°; C1-N2-C10-N11 -96°; C15-C16-C17-O18 85°; C16-C17-O19-H43 176°", "energy_above_the_lowest_ev": 0.089}
{"conformer": "4", "shape": "C1-N2-C3-C4 -60°; C1-N2-C10-N11 173°; C15-C16-C17-O18 61°; C16-C17-O19-H43 -179°", "energy_above_the_lowest_ev": 0.127}
{"conformer": "5", "shape": "C1-N2-C3-C4 153°; C1-N2-C10-N11 -178°; C15-C16-C17-O18 -105°; C16-C17-O19-H43 180°", "energy_above_the_lowest_ev": 0.137}